# Vibrations, calculated (gas phase, harmonic)

## COc1c(C=O)ccc(O)c1/N=C\[C@@H]1CCCCCS1, C15H19NO3S

Frequencies (harmonic, cm-1): 30, 39, 47, 61, 96, 100, 110, 120, 158, 163, 167, 200, 211, 229, 250, 278, 311, 316, 327, 352, 368, 374, 410, 449, 479, 483, 495, 520, 562, 572, 605, 649, 666, 680, 728, 742, 782, 786, 808, 829, 843, 867, 890, 934, 947, 978, 980, 990, 998, 1018, 1026, 1071, 1085, 1088, 1109, 1134, 1169, 1172, 1183, 1204, 1213, 1216, 1236, 1254, 1268, 1278, 1288, 1299, 1322, 1330, 1341, 1374, 1374, 1391, 1395, 1404, 1413, 1426, 1463, 1466, 1482, 1490, 1496, 1498, 1502, 1506, 1511, 1522, 1633, 1650, 1692, 1736, 2989, 3015, 3024, 3026, 3027, 3036, 3050, 3064, 3069, 3079, 3084, 3091, 3101, 3102, 3118, 3160, 3201, 3215, 3709
Zero-point energy: 201.4 kcal/mol
Entropy at 298.15 K (vibrations below 60 cm^-1 counted as 60): 599.1 J/(mol K)
Rotational constants (GHz): 0.512, 0.191, 0.169

## COc1c(CC(=O)[C@@H]2[C@@H]3CCC[C@H]3[C@H]3S[C@H]32)noc1Cl, C14H16ClNO3S

Frequencies (harmonic, cm-1): 13, 27, 40, 78, 93, 94, 116, 125, 152, 158, 174, 180, 191, 223, 232, 254, 310, 350, 362, 392, 442, 455, 496, 538, 576, 602, 622, 633, 646, 653, 679, 728, 756, 770, 786, 802, 844, 890, 895, 921, 930, 957, 964, 977, 984, 1002, 1006, 1028, 1041, 1067, 1090, 1109, 1118, 1130, 1138, 1171, 1185, 1189, 1208, 1214, 1237, 1241, 1271, 1274, 1276, 1297, 1302, 1314, 1325, 1334, 1338, 1363, 1374, 1396, 1416, 1443, 1468, 1478, 1494, 1504, 1506, 1518, 1522, 1549, 1672, 1763, 2994, 3040, 3046, 3046, 3051, 3055, 3069, 3071, 3097, 3107, 3109, 3124, 3130, 3165, 3184, 3192
Zero-point energy: 178.6 kcal/mol
Entropy at 298.15 K (vibrations below 60 cm^-1 counted as 60): 586.3 J/(mol K)
Rotational constants (GHz): 0.620, 0.144, 0.127

## COc1c(CCl)ccc(C=O)c1[N+](=O)[O-], C9H8ClNO4

Frequencies (harmonic, cm-1): 48, 56, 64, 75, 118, 140, 155, 156, 167, 193, 216, 271, 299, 346, 369, 385, 438, 496, 568, 578, 636, 685, 726, 748, 783, 812, 819, 860, 915, 927, 988, 990, 1013, 1068, 1159, 1179, 1186, 1207, 1232, 1276, 1303, 1306, 1329, 1404, 1428, 1458, 1492, 1498, 1502, 1520, 1526, 1596, 1618, 1656, 1753, 3000, 3049, 3108, 3134, 3170, 3176, 3187, 3215
Zero-point energy: 102.6 kcal/mol
Entropy at 298.15 K (vibrations below 60 cm^-1 counted as 60): 509.1 J/(mol K)
Rotational constants (GHz): 0.824, 0.392, 0.288

## COc1c(CN)c(O)cc(C(=O)N[C@@H]2CC[C@@H]2C(N)=O)c1NO, C14H20N4O5

Frequencies (harmonic, cm-1): 30, 49, 66, 76, 90, 98, 110, 113, 118, 129, 134, 174, 185, 187, 199, 223, 231, 251, 270, 280, 302, 325, 340, 356, 365, 371, 389, 423, 444, 475, 488, 518, 528, 530, 583, 597, 632, 642, 669, 689, 704, 720, 737, 757, 783, 790, 800, 814, 827, 871, 885, 893, 910, 918, 946, 962, 990, 1026, 1037, 1050, 1077, 1082, 1094, 1112, 1119, 1148, 1164, 1177, 1194, 1197, 1213, 1228, 1249, 1261, 1266, 1269, 1277, 1295, 1303, 1304, 1316, 1335, 1353, 1381, 1430, 1436, 1454, 1463, 1474, 1492, 1494, 1496, 1504, 1520, 1534, 1543, 1577, 1636, 1649, 1658, 1668, 1702, 1728, 3018, 3022, 3077, 3086, 3096, 3101, 3108, 3113, 3138, 3154, 3156, 3182, 3474, 3492, 3502, 3558, 3576, 3590, 3685, 3840
Zero-point energy: 221.5 kcal/mol
Entropy at 298.15 K (vibrations below 60 cm^-1 counted as 60): 650.3 J/(mol K)
Rotational constants (GHz): 0.550, 0.151, 0.135

## COc1c(CN)c(O)cc(C(=O)N[C@@H]2CC[C@H]2C(N)=O)c1NO, C14H20N4O5

Frequencies (harmonic, cm-1): 21, 26, 44, 52, 68, 72, 91, 98, 105, 125, 143, 147, 168, 180, 197, 219, 246, 256, 271, 283, 293, 314, 336, 354, 362, 380, 401, 425, 435, 457, 477, 490, 496, 519, 539, 550, 608, 631, 665, 668, 696, 733, 755, 771, 782, 803, 814, 828, 836, 869, 888, 905, 938, 944, 956, 959, 1012, 1022, 1038, 1040, 1068, 1085, 1105, 1127, 1142, 1148, 1159, 1176, 1179, 1210, 1220, 1222, 1237, 1254, 1258, 1264, 1266, 1286, 1300, 1318, 1325, 1357, 1368, 1394, 1413, 1417, 1432, 1471, 1489, 1491, 1495, 1504, 1511, 1514, 1522, 1541, 1560, 1622, 1654, 1660, 1672, 1693, 1748, 3021, 3043, 3054, 3064, 3085, 3091, 3097, 3105, 3131, 3151, 3157, 3193, 3417, 3484, 3505, 3533, 3593, 3638, 3688, 3804
Zero-point energy: 220.9 kcal/mol
Entropy at 298.15 K (vibrations below 60 cm^-1 counted as 60): 667.5 J/(mol K)
Rotational constants (GHz): 0.474, 0.124, 0.110

## COc1c(CN)ccc2c1C[C@@](OC)([N+](=O)[O-])O[C@@H](C#N)O2, C13H15N3O6

Frequencies (harmonic, cm-1): 22, 39, 52, 74, 94, 99, 107, 113, 126, 133, 160, 173, 178, 186, 227, 246, 254, 280, 285, 306, 313, 335, 359, 376, 392, 442, 451, 484, 510, 521, 539, 569, 587, 595, 633, 678, 699, 744, 773, 779, 829, 840, 845, 863, 890, 950, 960, 970, 1000, 1016, 1044, 1067, 1072, 1074, 1084, 1111, 1159, 1173, 1182, 1186, 1189, 1198, 1215, 1245, 1265, 1287, 1296, 1304, 1320, 1328, 1362, 1382, 1385, 1407, 1430, 1460, 1471, 1493, 1493, 1499, 1509, 1513, 1516, 1522, 1524, 1630, 1638, 1650, 1659, 2314, 2992, 3028, 3054, 3073, 3090, 3090, 3098, 3138, 3146, 3154, 3176, 3188, 3215, 3501, 3588
Zero-point energy: 179.1 kcal/mol
Entropy at 298.15 K (vibrations below 60 cm^-1 counted as 60): 624.0 J/(mol K)
Rotational constants (GHz): 0.427, 0.230, 0.175